# Calculated enthalpies of isomers of C10H20N2O (isolated molecules, 298.15 K, ±2 kJ/mol)

isomer: ΔH relative to the lowest isomer listed (kJ/mol)
CC[C@H]1C[C@@H](N)CC[C@H]1NC(C)=O: 0
CC(=O)N[C@H]1CCCC[C@@H]1N(C)C: 52
CC(=O)N[C@@H]1CC[C@H](N(C)C)CC1: 60
CC(=O)N[C@H]1CCC[C@@H](N(C)C)C1: 60
CC(=O)N/C=C\N(C)CC(C)(C)C: 108
CO/C(CC1CCC1)=N/CN(C)C: 264